**Isomers (computed, gas phase, 298.15 K, machine-learned potential, ±0.016 eV)**

C8H7NO2:

isomer	ΔH relative to the lowest isomer listed (eV)
C#Cc1cc(CC(C)=O)on1	3.288
C#CC(=O)/C(=C/C=C)C(N)=O	2.420
C#CC(=O)CCC(=O)CC#N	2.357
N#Cc1cccc(OCO)c1	0.637
O=C(O)/C=C/c1ccncc1	0.086
C=Cc1ccnc(C(=O)O)c1	0.000

C8H14ClN3O3:

isomer	ΔH relative to the lowest isomer listed (eV)
CC(=O)N[C@H]1CN(C)O[C@@]1(Cl)NC(C)=O	0.045
CC(=O)N[C@H]1CN(C)O[C@]1(Cl)NC(C)=O	0.000